Geometry and vibrations (calculated, isolated molecules, Å, at the energy minimum)

CN(C)CSSCc1ccco1, C8H13NOS2

25
CN(C)CSSCc1ccco1
H -1.49 0.70 0.95
C 1.20 -1.20 2.25
H -0.93 2.23 -2.84
O 2.54 -0.56 0.59
H -3.25 0.70 -1.57
C 1.28 -2.56 0.05
H 0.74 -3.35 0.56
H 1.76 0.55 3.56
C -0.71 1.35 -2.24
H 0.10 0.54 0.16
H 0.36 1.27 -2.08
C 2.65 0.35 1.59
C -0.98 0.51 0.00
C 1.64 -1.50 1.01
S 0.25 -1.95 -1.34
H 2.16 -2.98 -0.44
N -1.38 1.49 -0.95
H -1.05 0.46 -2.78
H -3.05 2.46 -1.73
H -3.28 1.74 -0.13
S -1.40 -1.27 -0.37
H 0.48 -1.77 2.82
H 3.33 1.16 1.41
C 1.86 0.01 2.64
C -2.82 1.60 -1.11

Frequencies (harmonic, cm-1): 37, 44, 56, 76, 105, 136, 165, 227, 232, 254, 282, 331, 362, 396, 436, 473, 533, 609, 622, 632, 716, 719, 752, 821, 843, 869, 880, 901, 912, 956, 1029, 1076, 1083, 1098, 1121, 1148, 1166, 1184, 1186, 1234, 1271, 1283, 1291, 1341, 1361, 1425, 1442, 1444, 1449, 1475, 1484, 1498, 1510, 1526, 1546, 1637, 2972, 2975, 3060, 3061, 3077, 3079, 3122, 3129, 3134, 3138, 3258, 3268, 3291
Zero-point energy: 127.6 kcal/mol
Entropy at 298.15 K (vibrations below 60 cm^-1 counted as 60): 485.3 J/(mol K)
Rotational constants (GHz): 1.041, 0.514, 0.431

C#CC/C=C\C(=O)CCO, C8H10O2

20
C#CC/C=C\C(=O)CCO
C -1.07 0.29 -3.09
C -0.33 1.08 -2.02
H 1.46 -1.57 5.52
H 1.54 0.97 2.20
H -0.91 1.96 -1.75
O -0.53 -0.86 -0.64
C 0.86 -1.21 3.37
C 0.95 0.39 1.50
O -2.36 -0.09 -2.67
C 1.18 -1.39 4.51
H -1.19 0.90 -3.98
H -0.59 -1.04 1.86
H -0.48 -0.59 -3.37
C 0.70 0.93 0.29
H -2.23 -0.71 -1.95
C 0.49 -0.96 1.98
H 1.08 1.92 0.07
C -0.09 0.27 -0.77
H 0.90 -1.73 1.33
H 0.63 1.43 -2.40

Frequencies (harmonic, cm-1): 13, 62, 82, 95, 157, 192, 254, 297, 319, 324, 409, 465, 533, 546, 596, 646, 662, 682, 721, 841, 895, 925, 962, 991, 1016, 1047, 1064, 1099, 1112, 1212, 1230, 1249, 1256, 1315, 1388, 1401, 1432, 1436, 1446, 1451, 1511, 1661, 1731, 2181, 3028, 3030, 3057, 3074, 3088, 3110, 3167, 3186, 3464, 3802
Zero-point energy: 101.4 kcal/mol
Entropy at 298.15 K (vibrations below 60 cm^-1 counted as 60): 433.3 J/(mol K)
Rotational constants (GHz): 4.296, 0.506, 0.465

CC(=O)[C@]12C[C@H](C(=O)O)CC[C@@H]1C[C@H]1CC[C@@H]12, C14H20O3

37
CC(=O)[C@]12C[C@H](C(=O)O)CC[C@@H]1C[C@H]1CC[C@@H]12
H 1.83 0.37 -2.71
C -1.61 1.93 1.86
C -0.08 -1.02 2.42
H -2.69 1.97 1.95
H -0.47 3.89 2.16
H 1.13 -2.02 -3.03
H -1.01 -2.72 -1.95
O 1.80 -0.54 1.07
C 0.51 -1.31 -2.48
C -0.32 0.01 0.06
C 0.14 2.25 0.71
C 0.48 -3.00 -0.56
H -1.66 1.62 -0.23
C 1.36 -0.18 -1.89
C 0.95 2.11 -0.58
C -1.17 -1.11 -0.55
H 2.04 -4.03 -0.51
H -0.19 -0.88 -3.20
C -0.32 -2.05 -1.43
H -1.93 -0.65 -1.19
C -0.85 3.22 1.39
H -1.68 -1.69 0.21
H 0.29 -2.02 2.65
H 0.74 2.89 -1.31
C 0.59 -0.53 1.16
H 2.15 -0.57 -1.26
O 0.13 -3.41 0.52
H 0.77 1.88 1.53
C -1.02 1.27 0.59
H -0.38 0.98 -1.80
H 2.02 2.10 -0.40
H -1.45 3.78 0.67
C 0.43 0.73 -1.11
H -1.17 -1.05 2.34
O 1.63 -3.42 -1.14
H 0.20 -0.35 3.23
H -1.17 1.55 2.79

Frequencies (harmonic, cm-1): 38, 82, 85, 106, 117, 146, 167, 184, 230, 237, 259, 314, 332, 360, 368, 411, 428, 455, 484, 502, 538, 550, 571, 583, 634, 643, 676, 708, 740, 797, 807, 831, 851, 877, 898, 912, 942, 958, 968, 972, 1007, 1025, 1040, 1044, 1062, 1086, 1105, 1112, 1131, 1145, 1153, 1159, 1182, 1190, 1201, 1215, 1227, 1233, 1241, 1250, 1254, 1289, 1297, 1319, 1324, 1330, 1353, 1358, 1363, 1383, 1388, 1403, 1410, 1412, 1436, 1478, 1480, 1487, 1492, 1497, 1498, 1506, 1507, 1751, 1798, 2975, 2997, 3018, 3023, 3031, 3041, 3046, 3052, 3056, 3064, 3077, 3104, 3108, 3110, 3123, 3127, 3134, 3142, 3162, 3765
Zero-point energy: 202.3 kcal/mol
Entropy at 298.15 K (vibrations below 60 cm^-1 counted as 60): 509.0 J/(mol K)
Rotational constants (GHz): 0.887, 0.397, 0.343

CC(=O)[C@]12C[C@@H](C(=O)O)CC[C@H]1C[C@H]1CC[C@H]12, C14H20O3

37
CC(=O)[C@]12C[C@@H](C(=O)O)CC[C@H]1C[C@H]1CC[C@H]12
C 0.62 2.17 1.60
H -0.91 -1.70 1.66
H 0.38 -2.58 -2.31
H -1.13 -0.64 -2.15
H 0.92 -0.01 3.43
C 1.16 -1.17 1.58
O 1.40 0.89 -3.23
H 1.57 -1.76 -1.31
C 0.61 -0.02 -3.16
C 0.50 -1.87 -1.50
H 1.18 0.60 -0.58
H 1.96 -1.08 0.85
H -3.71 1.60 0.12
H -2.57 1.61 -1.23
H -1.26 -2.59 -0.50
H 0.36 2.92 2.35
C -0.07 -0.50 -1.91
C -2.12 0.18 0.29
C -0.62 0.06 0.49
C -0.22 -2.37 -0.25
C -2.66 1.52 -0.15
C 1.89 1.37 1.98
H 1.41 -2.01 2.23
H 2.48 1.78 2.79
C -0.20 -1.37 0.90
C -0.23 0.89 1.74
H -1.09 0.99 2.40
H 0.23 -3.31 0.08
H 0.63 2.66 0.62
H -2.09 2.34 0.29
H 0.75 -0.39 -4.99
O 0.25 -0.75 -4.24
C 1.00 0.15 2.35
O -2.88 -0.75 0.49
H 2.55 1.16 1.14
H -0.22 1.49 -1.10
C 0.11 0.50 -0.78

Frequencies (harmonic, cm-1): 31, 58, 63, 100, 116, 126, 149, 165, 202, 231, 246, 300, 308, 358, 368, 399, 401, 437, 485, 523, 579, 585, 594, 599, 626, 650, 695, 734, 746, 771, 818, 859, 870, 894, 913, 923, 939, 954, 956, 975, 980, 1004, 1034, 1040, 1057, 1064, 1078, 1098, 1126, 1129, 1140, 1164, 1172, 1179, 1220, 1227, 1236, 1250, 1262, 1268, 1269, 1282, 1289, 1298, 1321, 1323, 1336, 1342, 1363, 1365, 1378, 1384, 1392, 1404, 1429, 1471, 1482, 1486, 1493, 1494, 1502, 1507, 1516, 1756, 1809, 3022, 3033, 3036, 3042, 3042, 3049, 3054, 3061, 3065, 3073, 3082, 3083, 3098, 3100, 3107, 3114, 3115, 3130, 3159, 3769
Zero-point energy: 202.1 kcal/mol
Entropy at 298.15 K (vibrations below 60 cm^-1 counted as 60): 520.7 J/(mol K)
Rotational constants (GHz): 0.639, 0.385, 0.356

C#C[C@](CN(C)C)(Nc1nc(O)ns1)[C@](N)(S)NC(C)=O, C11H18N6O2S2

39
C#C[C@](CN(C)C)(Nc1nc(O)ns1)[C@](N)(S)NC(C)=O
N 2.03 0.47 -0.21
H -0.18 1.45 2.14
H -2.75 -2.64 3.41
H -3.36 -0.99 3.42
C -2.73 1.04 -0.30
N -0.78 -0.90 1.67
N 0.70 0.96 2.11
C -1.31 -1.17 2.89
N 3.48 0.82 -3.70
S 1.87 -1.44 2.09
C 0.73 -0.16 -0.06
N -1.68 0.15 -0.79
O -0.69 -1.00 3.94
H 0.71 -3.49 -1.76
H -0.41 1.65 -0.03
N 3.54 1.66 -1.53
C 2.63 0.72 -1.40
H -2.91 -0.79 -2.20
H -2.56 1.27 0.75
O 4.92 2.52 -3.19
S 2.37 -0.12 -2.89
H -3.69 0.55 -0.40
H -3.11 -1.84 1.87
C 0.53 -0.34 1.48
C -2.72 -1.70 2.88
C 0.70 -2.54 -1.28
H 1.27 -1.62 3.27
H -1.17 -0.91 -2.52
C -1.96 -0.25 -2.16
H -1.35 -1.01 0.84
C -0.36 0.76 -0.66
H -2.03 0.62 -2.83
H 0.99 0.83 3.07
H -2.76 1.99 -0.87
H 5.14 3.03 -2.40
C 0.72 -1.47 -0.72
H 0.01 1.10 -1.64
C 3.97 1.64 -2.82
H 2.21 1.15 0.52

Frequencies (harmonic, cm-1): 31, 36, 42, 54, 70, 73, 84, 108, 116, 131, 139, 152, 176, 187, 220, 226, 231, 251, 258, 273, 286, 313, 323, 330, 348, 378, 392, 404, 420, 441, 454, 469, 479, 504, 554, 577, 582, 601, 615, 653, 658, 668, 669, 682, 691, 744, 748, 782, 793, 846, 878, 888, 901, 943, 976, 1031, 1054, 1056, 1061, 1065, 1071, 1117, 1123, 1148, 1172, 1193, 1207, 1238, 1265, 1287, 1302, 1321, 1326, 1354, 1387, 1408, 1423, 1429, 1445, 1470, 1480, 1496, 1496, 1498, 1505, 1514, 1519, 1573, 1583, 1629, 1656, 1726, 2177, 2674, 2972, 2976, 3022, 3056, 3074, 3093, 3095, 3119, 3140, 3148, 3153, 3440, 3456, 3499, 3528, 3592, 3826
Zero-point energy: 190.9 kcal/mol
Entropy at 298.15 K (vibrations below 60 cm^-1 counted as 60): 667.3 J/(mol K)
Rotational constants (GHz): 0.470, 0.170, 0.149

C=C[C@H](OC(=O)COC(C)=O)c1cccs1, C11H12O4S

28
C=C[C@H](OC(=O)COC(C)=O)c1cccs1
H -2.71 -1.50 -0.18
C -2.06 -0.83 -0.73
S 3.11 -1.08 0.56
C 0.48 -2.72 2.79
C -2.28 0.83 -2.34
H -4.11 1.37 -3.28
H 1.39 2.08 0.61
C 3.95 0.14 -0.29
H -0.21 -3.07 2.04
C -1.15 -0.11 0.24
H 1.66 -1.15 3.53
O -0.34 -1.00 0.83
C 0.64 -0.45 1.74
H -3.50 2.55 -2.13
H 3.66 2.23 -0.73
C 2.08 1.26 0.48
H 0.19 0.43 2.21
O -1.13 0.66 -2.66
H 4.89 -0.08 -0.77
H 0.78 -3.41 3.57
C 3.30 1.34 -0.25
C 1.84 0.01 0.98
O -2.91 0.09 -1.40
C 0.96 -1.48 2.77
O -1.16 1.07 0.45
C -3.21 1.85 -2.91
H -2.71 2.39 -3.72
H -1.46 -1.40 -1.43

Frequencies (harmonic, cm-1): 19, 33, 39, 52, 63, 78, 85, 114, 127, 163, 203, 246, 289, 306, 332, 356, 390, 472, 515, 550, 572, 596, 600, 629, 658, 674, 717, 733, 757, 789, 857, 859, 878, 924, 938, 949, 952, 1009, 1016, 1026, 1060, 1064, 1072, 1099, 1126, 1131, 1213, 1229, 1237, 1280, 1306, 1317, 1327, 1364, 1405, 1408, 1424, 1454, 1468, 1472, 1481, 1488, 1575, 1698, 1810, 1822, 3068, 3080, 3089, 3144, 3150, 3162, 3175, 3184, 3217, 3229, 3253, 3259
Zero-point energy: 134.2 kcal/mol
Entropy at 298.15 K (vibrations below 60 cm^-1 counted as 60): 550.4 J/(mol K)
Rotational constants (GHz): 0.749, 0.300, 0.239